# Enthalpies of homolysis, computed (gas phase, 298.15 K, some bonds left out, ±0.6 kcal/mol)

## NC(C=Cc1ccccn1)c1nnsn1

{"bond": "C-C", "radicals_formed": "[CH]=CC(N)c1nnsn1 + [c]1ccccn1", "enthalpy_of_homolysis_kcal_per_mol": 114.0}
{"bond": "C-H", "radicals_formed": "NC(C=Cc1cc[c]cn1)c1nnsn1 + hydrogen atom, [H]", "enthalpy_of_homolysis_kcal_per_mol": 113.5}
{"bond": "C-H", "radicals_formed": "NC(C=Cc1[c]cccn1)c1nnsn1 + hydrogen atom, [H]", "enthalpy_of_homolysis_kcal_per_mol": 112.9}
{"bond": "C-H", "radicals_formed": "NC(C=Cc1c[c]ccn1)c1nnsn1 + hydrogen atom, [H]", "enthalpy_of_homolysis_kcal_per_mol": 112.1}
{"bond": "C-H", "radicals_formed": "NC([C]=Cc1ccccn1)c1nnsn1 + hydrogen atom, [H]", "enthalpy_of_homolysis_kcal_per_mol": 110.0}
{"bond": "C-H", "radicals_formed": "NC(C=Cc1ccc[c]n1)c1nnsn1 + hydrogen atom, [H]", "enthalpy_of_homolysis_kcal_per_mol": 107.0}
{"bond": "C-H", "radicals_formed": "NC(C=[C]c1ccccn1)c1nnsn1 + hydrogen atom, [H]", "enthalpy_of_homolysis_kcal_per_mol": 105.9}
{"bond": "N-H", "radicals_formed": "[NH]C(C=Cc1ccccn1)c1nnsn1 + hydrogen atom, [H]", "enthalpy_of_homolysis_kcal_per_mol": 102.0}
{"bond": "C-C", "radicals_formed": "N[CH]C=Cc1ccccn1 + [c]1nnsn1", "enthalpy_of_homolysis_kcal_per_mol": 82.6}
{"bond": "C-C", "radicals_formed": "N[CH]c1nnsn1 + [CH]=Cc1ccccn1", "enthalpy_of_homolysis_kcal_per_mol": 80.1}
{"bond": "C-H", "radicals_formed": "N[C](C=Cc1ccccn1)c1nnsn1 + hydrogen atom, [H]", "enthalpy_of_homolysis_kcal_per_mol": 65.1}
{"bond": "C-N", "radicals_formed": "amino radical, [NH2] + [CH](C=Cc1ccccn1)c1nnsn1", "enthalpy_of_homolysis_kcal_per_mol": 61.7}

## C[Si](C)(CCNc1cccc2ccsc12)c1ccccc1

{"bond": "C-H", "radicals_formed": "C[Si](C)(CCNc1cccc2c[c]sc12)c1ccccc1 + hydrogen atom, [H]", "enthalpy_of_homolysis_kcal_per_mol": 117.0}
{"bond": "C-H", "radicals_formed": "C[Si](C)(CCNc1cccc2[c]csc12)c1ccccc1 + hydrogen atom, [H]", "enthalpy_of_homolysis_kcal_per_mol": 115.5}
{"bond": "C-H", "radicals_formed": "C[Si](C)(CCNc1cc[c]c2ccsc12)c1ccccc1 + hydrogen atom, [H]", "enthalpy_of_homolysis_kcal_per_mol": 113.9}
{"bond": "C-H", "radicals_formed": "C[Si](C)(CCNc1[c]ccc2ccsc12)c1ccccc1 + hydrogen atom, [H]", "enthalpy_of_homolysis_kcal_per_mol": 112.6}
{"bond": "C-H", "radicals_formed": "C[Si](C)(CCNc1cccc2ccsc12)c1c[c]ccc1 + hydrogen atom, [H]", "enthalpy_of_homolysis_kcal_per_mol": 112.6}
{"bond": "C-H", "radicals_formed": "C[Si](C)(CCNc1c[c]cc2ccsc12)c1ccccc1 + hydrogen atom, [H]", "enthalpy_of_homolysis_kcal_per_mol": 112.6}
{"bond": "C-H", "radicals_formed": "C[Si](C)(CCNc1cccc2ccsc12)c1cc[c]cc1 + hydrogen atom, [H]", "enthalpy_of_homolysis_kcal_per_mol": 112.4}
{"bond": "C-H", "radicals_formed": "C[Si](C)(CCNc1cccc2ccsc12)c1[c]cccc1 + hydrogen atom, [H]", "enthalpy_of_homolysis_kcal_per_mol": 111.0}
{"bond": "C-Si", "radicals_formed": "C[Si](C)CCNc1cccc2ccsc12 + phenyl radical, [c]1ccccc1", "enthalpy_of_homolysis_kcal_per_mol": 105.5}
{"bond": "C-N", "radicals_formed": "C[Si](C)(CC[NH])c1ccccc1 + [c]1cccc2ccsc12", "enthalpy_of_homolysis_kcal_per_mol": 105.1}
{"bond": "C-H", "radicals_formed": "[CH2][Si](C)(CCNc1cccc2ccsc12)c1ccccc1 + hydrogen atom, [H]", "enthalpy_of_homolysis_kcal_per_mol": 101.5}
{"bond": "C-H", "radicals_formed": "C[Si](C)([CH]CNc1cccc2ccsc12)c1ccccc1 + hydrogen atom, [H]", "enthalpy_of_homolysis_kcal_per_mol": 97.5}
{"bond": "C-Si", "radicals_formed": "C[Si](C)c1ccccc1 + [CH2]CNc1cccc2ccsc12", "enthalpy_of_homolysis_kcal_per_mol": 94.5}
{"bond": "C-Si", "radicals_formed": "methyl radical, [CH3] + C[Si](CCNc1cccc2ccsc12)c1ccccc1", "enthalpy_of_homolysis_kcal_per_mol": 90.9}
{"bond": "C-H", "radicals_formed": "C[Si](C)(C[CH]Nc1cccc2ccsc12)c1ccccc1 + hydrogen atom, [H]", "enthalpy_of_homolysis_kcal_per_mol": 90.0}
{"bond": "N-H", "radicals_formed": "C[Si](C)(CC[N]c1cccc2ccsc12)c1ccccc1 + hydrogen atom, [H]", "enthalpy_of_homolysis_kcal_per_mol": 86.3}
{"bond": "C-C", "radicals_formed": "[CH2][Si](C)(C)c1ccccc1 + [CH2]Nc1cccc2ccsc12", "enthalpy_of_homolysis_kcal_per_mol": 82.2}
{"bond": "C-N", "radicals_formed": "[CH2]C[Si](C)(C)c1ccccc1 + [NH]c1cccc2ccsc12", "enthalpy_of_homolysis_kcal_per_mol": 72.2}

## CSc1c(F)cc(S)cc1C(=O)C(=O)NN

{"bond": "C-F", "radicals_formed": "CSc1[c]cc(S)cc1C(=O)C(=O)NN + fluorine atom, [F]", "enthalpy_of_homolysis_kcal_per_mol": 125.9}
{"bond": "C-H", "radicals_formed": "CSc1c(F)[c]c(S)cc1C(=O)C(=O)NN + hydrogen atom, [H]", "enthalpy_of_homolysis_kcal_per_mol": 115.3}
{"bond": "C-H", "radicals_formed": "CSc1c(C(=O)C(=O)NN)[c]c(S)cc1F + hydrogen atom, [H]", "enthalpy_of_homolysis_kcal_per_mol": 114.7}
{"bond": "C-C", "radicals_formed": "CSc1[c]cc(S)cc1F + NNC(=O)[C]=O", "enthalpy_of_homolysis_kcal_per_mol": 101.0}
{"bond": "C-H", "radicals_formed": "[CH2]Sc1c(F)cc(S)cc1C(=O)C(=O)NN + hydrogen atom, [H]", "enthalpy_of_homolysis_kcal_per_mol": 96.7}
{"bond": "C-S", "radicals_formed": "CSc1c(F)c[c]cc1C(=O)C(=O)NN + sulfanyl radical, [SH]", "enthalpy_of_homolysis_kcal_per_mol": 88.1}
{"bond": "C-S", "radicals_formed": "C[S] + NNC(=O)C(=O)c1[c]c(F)cc(S)c1", "enthalpy_of_homolysis_kcal_per_mol": 86.8}
{"bond": "N-H", "radicals_formed": "CSc1c(F)cc(S)cc1C(=O)C(=O)[N]N + hydrogen atom, [H]", "enthalpy_of_homolysis_kcal_per_mol": 85.3}
{"bond": "N-H", "radicals_formed": "CSc1c(F)cc(S)cc1C(=O)C(=O)N[NH] + hydrogen atom, [H]", "enthalpy_of_homolysis_kcal_per_mol": 84.1}
{"bond": "S-H", "radicals_formed": "CSc1c(F)cc([S])cc1C(=O)C(=O)NN + hydrogen atom, [H]", "enthalpy_of_homolysis_kcal_per_mol": 81.4}
{"bond": "N-N", "radicals_formed": "CSc1c(F)cc(S)cc1C(=O)C([NH])=O + amino radical, [NH2]", "enthalpy_of_homolysis_kcal_per_mol": 80.0}
{"bond": "C-C", "radicals_formed": "CSc1c(F)cc(S)cc1[C]=O + NN[C]=O", "enthalpy_of_homolysis_kcal_per_mol": 79.7}
{"bond": "C-S", "radicals_formed": "methyl radical, [CH3] + NNC(=O)C(=O)c1cc(S)cc(F)c1[S]", "enthalpy_of_homolysis_kcal_per_mol": 68.4}